## Calculated conformers (isolated molecules, atoms numbered as in the SMILES, hydrogens last, ±0.1 kcal/mol)

### OCC[C@H]1CN(/C=C/c2cccnn2)CCC[C@H]2C[C@@H]3C[C@@H]3[C@H]21

conformer	shape	ΔE (kcal/mol)
1	H24-O1-C2-C3 64°; O1-C2-C3-C4 53°; C2-C3-C4-C5 55°; C5-N6-C7-C8 -164°; C7-C8-C9-C10 -180°	0.00
2	H24-O1-C2-C3 174°; O1-C2-C3-C4 55°; C2-C3-C4-C5 58°; C5-N6-C7-C8 -162°; C7-C8-C9-C10 7°	0.70
3	H24-O1-C2-C3 178°; O1-C2-C3-C4 175°; C2-C3-C4-C5 63°; C5-N6-C7-C8 4°; C7-C8-C9-C10 179°	1.48
4	H24-O1-C2-C3 -171°; O1-C2-C3-C4 -54°; C2-C3-C4-C5 156°; C5-N6-C7-C8 -165°; C7-C8-C9-C10 -176°	1.86
5	H24-O1-C2-C3 -171°; O1-C2-C3-C4 -53°; C2-C3-C4-C5 155°; C5-N6-C7-C8 -163°; C7-C8-C9-C10 -173°	1.87

### OCC[C@H]1CN(/C=C/c2cccnn2)CCC[C@@H]2C[C@H]3C[C@H]3[C@H]12

conformer	shape	ΔE (kcal/mol)
1	H24-O1-C2-C3 -149°; O1-C2-C3-C4 55°; C2-C3-C4-C5 58°; C5-N6-C7-C8 -159°; C7-C8-C9-C10 158°; hydrogen bond O1-H···N14 2.00 Å	0.00
2	H24-O1-C2-C3 -179°; O1-C2-C3-C4 180°; C2-C3-C4-C5 156°; C5-N6-C7-C8 180°; C7-C8-C9-C10 4°	0.66
3	H24-O1-C2-C3 -68°; O1-C2-C3-C4 -73°; C2-C3-C4-C5 63°; C5-N6-C7-C8 5°; C7-C8-C9-C10 -179°	0.98
4	H24-O1-C2-C3 176°; O1-C2-C3-C4 90°; C2-C3-C4-C5 -63°; C5-N6-C7-C8 4°; C7-C8-C9-C10 180°	1.18
5	H24-O1-C2-C3 41°; O1-C2-C3-C4 50°; C2-C3-C4-C5 140°; C5-N6-C7-C8 -179°; C7-C8-C9-C10 4°	1.73

### COCc1cccc(Cc2ccccc2)c1

conformer	shape	ΔE (kcal/mol)
1	C1-O2-C3-C4 68°; O2-C3-C4-C5 49°; C7-C8-C9-C10 -118°; C8-C9-C10-C11 -118°	0.00
2	C1-O2-C3-C4 69°; O2-C3-C4-C5 -134°; C7-C8-C9-C10 63°; C8-C9-C10-C11 50°	0.10
3	C1-O2-C3-C4 68°; O2-C3-C4-C5 51°; C7-C8-C9-C10 123°; C8-C9-C10-C11 -60°	0.14
4	C1-O2-C3-C4 68°; O2-C3-C4-C5 48°; C7-C8-C9-C10 118°; C8-C9-C10-C11 130°	0.14
5	C1-O2-C3-C4 68°; O2-C3-C4-C5 -130°; C7-C8-C9-C10 -53°; C8-C9-C10-C11 -60°	0.16